Proton affinity by substituent (calculated, gas phase, 298.15 K, ±2 kJ/mol):

substituent,molecule,product,proton affinity (kJ/mol)
fluoro,CS(=O)(=O)CNC(=O)OCF,CS(=O)(=O)CNC(=[OH+])OCF,842.8
bromo,CS(=O)(=O)CNC(=O)OCBr,CS(=O)(=O)CNC(=[OH+])OCBr,844.9
carboxy,CS(=O)(=O)CNC(=O)OCC(=O)O,CS(=O)(=O)CNC(=[OH+])OCC(=O)O,857.0
ethynyl,C#CCOC(=O)NCS(C)(=O)=O,C#CCOC(=[OH+])NCS(C)(=O)=O,862.1
acetyl,CC(=O)COC(=O)NCS(C)(=O)=O,CC(=O)COC(=[OH+])NCS(C)(=O)=O,867.8
methoxycarbonyl,COC(=O)COC(=O)NCS(C)(=O)=O,COC(=O)COC(=[OH+])NCS(C)(=O)=O,870.5
vinyl,C=CCOC(=O)NCS(C)(=O)=O,C=CCOC(=[OH+])NCS(C)(=O)=O,871.5
methyl,CCOC(=O)NCS(C)(=O)=O,CCOC(=[OH+])NCS(C)(=O)=O,874.3
ethyl,CCCOC(=O)NCS(C)(=O)=O,CCCOC(=[OH+])NCS(C)(=O)=O,876.3
phenyl,CS(=O)(=O)CNC(=O)OCc1ccccc1,CS(=O)(=O)CNC(=[OH+])OCc1ccccc1,876.8
isopropyl,CC(C)COC(=O)NCS(C)(=O)=O,CC(C)COC(=[OH+])NCS(C)(=O)=O,877.1
cyclopropyl,CS(=O)(=O)CNC(=O)OCC1CC1,CS(=O)(=O)CNC(=[OH+])OCC1CC1,878.1